Computed positions (Å) and forces (meV/Å, ±9), distorted molecules. Atoms in the order of the SMILES, hydrogens last

**COC[C@H]1O[C@H]1N**

Energy above the relaxed shape: 950 meV

atom x y z Fx Fy Fz
C1 -1.548 0.312 1.372 -4263 2148 -3734
O2 -1.282 0.365 -0.096 -748 -570 2119
C3 -0.174 1.167 -0.318 -691 1597 -997
C4 1.159 0.563 -0.189 108 -1853 -1647
O5 1.370 -0.488 0.722 150 -157 637
C6 1.386 -0.817 -0.704 1434 680 775
N7 0.430 -1.635 -1.270 -4459 -532 1306
H8 -2.397 -0.319 1.515 -539 -733 -299
H9 -0.783 -0.118 1.816 3856 -1235 2438
H10 -1.958 1.293 1.694 1150 -321 39
H11 -0.285 1.574 -1.337 244 -368 52
H12 -0.233 2.059 0.282 -35 444 676
H13 1.955 1.260 -0.380 436 335 363
H14 2.410 -1.040 -1.016 -336 -2 12
H15 0.516 -2.653 -1.070 484 1195 -137
H16 -0.585 -1.361 -0.824 3207 -628 -1605

**CC(=O)NC[SiH2][C@H]1CO1**

Energy above the relaxed shape: 430 meV

atom x y z Fx Fy Fz
C1 0.361 -3.040 -0.728 399 101 -51
C2 1.206 -1.801 -0.564 4839 290 -726
O3 2.530 -1.804 -0.786 -6014 102 1032
N4 0.538 -0.685 -0.171 770 -534 -294
C5 1.228 0.578 0.001 31 115 45
Si6 0.405 1.654 1.297 -7 21 18
C7 -1.401 1.862 0.844 -4 4 -7
C8 -1.867 1.720 -0.544 -27 23 21
O9 -2.044 0.639 0.367 23 -20 -8
H10 0.423 -3.364 -1.765 8 -14 3
H11 0.778 -3.829 -0.108 6 -14 -5
H12 -0.682 -2.882 -0.462 9 71 20
H13 -0.461 -0.714 -0.046 -44 -39 -10
H14 1.314 1.119 -0.947 -16 -43 3
H15 2.252 0.359 0.309 -3 -35 -21
H16 1.048 2.982 1.339 5 -8 -6
H17 0.482 1.018 2.626 1 -3 -1
H18 -2.053 2.437 1.494 -4 -7 -3
H19 -1.153 1.535 -1.337 12 1 -12
H20 -2.784 2.213 -0.840 15 -13 4